**Acidities, computed (isolated molecules, 298.15 K, machine-learned potential, ±0.6 kcal/mol)**

**O=C(O)COc1cccc(Br)c1**

| ion formed | atom | deprotonation enthalpy (kcal/mol) |
| --- | --- | --- |
| O=C([O-])COc1cccc(Br)c1 | O | 331.8 |
| O=C(O)[CH-]Oc1cccc(Br)c1 | C | 355.6 |

**O=C(O)COc1cccc(C(=O)O)c1**

| ion formed | atom | deprotonation enthalpy (kcal/mol) |
| --- | --- | --- |
| O=C([O-])COc1cccc(C(=O)O)c1 | O | 332.2 |
| O=C(O)COc1cccc(C(=O)[O-])c1 | O | 334.3 |
| O=C(O)[CH-]Oc1cccc(C(=O)O)c1 | C | 355.8 |

**O=C(O)COc1cccc(C2CC2)c1**

| ion formed | atom | deprotonation enthalpy (kcal/mol) |
| --- | --- | --- |
| O=C([O-])COc1cccc(C2CC2)c1 | O | 334.4 |
| O=C(O)[CH-]Oc1cccc(C2CC2)c1 | C | 360.3 |

**O=C(O)COc1cccc(Cc2ccccc2)c1**

| ion formed | atom | deprotonation enthalpy (kcal/mol) |
| --- | --- | --- |
| O=C([O-])COc1cccc(Cc2ccccc2)c1 | O | 332.8 |
| O=C(O)[CH-]Oc1cccc(Cc2ccccc2)c1 | C | 357.0 |

**O=C(O)COc1cccc(O)c1**

| ion formed | atom | deprotonation enthalpy (kcal/mol) |
| --- | --- | --- |
| O=C([O-])COc1cccc(O)c1 | O | 333.2 |
| O=C(O)COc1cccc([O-])c1 | O | 338.3 |
| O=C(O)[CH-]Oc1cccc(O)c1 | C | 357.4 |

**O=C(O)COc1cccc([N+](=O)[O-])c1**

| ion formed | atom | deprotonation enthalpy (kcal/mol) |
| --- | --- | --- |
| O=C([O-])COc1cccc([N+](=O)[O-])c1 | O | 328.2 |
| O=C(O)[CH-]Oc1cccc([N+](=O)[O-])c1 | C | 351.2 |

**O=C(O)c1cccc(OCBr)c1**

| ion formed | atom | deprotonation enthalpy (kcal/mol) |
| --- | --- | --- |
| O=C([O-])c1cccc(OCBr)c1 | O | 336.5 |

**O=C(O)c1cccc(OCC2CC2)c1**

| ion formed | atom | deprotonation enthalpy (kcal/mol) |
| --- | --- | --- |
| O=C([O-])c1cccc(OCC2CC2)c1 | O | 339.7 |

**O=C(O)c1cccc(OCCO)c1**

| ion formed | atom | deprotonation enthalpy (kcal/mol) |
| --- | --- | --- |
| O=C([O-])c1cccc(OCCO)c1 | O | 337.2 |
| O=C(O)c1cccc(OCC[O-])c1 | O | 368.4 |

**O=C(O)c1cccc(OCCc2ccccc2)c1**

| ion formed | atom | deprotonation enthalpy (kcal/mol) |
| --- | --- | --- |
| O=C([O-])c1cccc(OCCc2ccccc2)c1 | O | 337.0 |

**O=C(O)c1cccc(OCCl)c1**

| ion formed | atom | deprotonation enthalpy (kcal/mol) |
| --- | --- | --- |
| O=C([O-])c1cccc(OCCl)c1 | O | 336.9 |

**O=C(O)c1cccc(OCF)c1**

| ion formed | atom | deprotonation enthalpy (kcal/mol) |
| --- | --- | --- |
| O=C([O-])c1cccc(OCF)c1 | O | 337.5 |